# Electron affinities of radicals (calculated, gas phase, 298.15 K, from a machine-learned potential, ±0.5 kcal/mol)

radical,anion,electron affinity (kcal/mol)
[NH]N1CCC([N+](=O)[O-])C1,[NH-]N1CCC([N+](=O)[O-])C1,17.1